# Enthalpies of isomers, computed (gas phase, 298.15 K)

## C5H12BrOPS (±0.19 kcal/mol)

isomer: ΔH relative to the lowest isomer listed (kcal/mol)
- CP(C)[C@H](Br)C[S@](C)=O: 0.0
- CP(C)[C@H](Br)C[S@@](C)=O: 1.1

## C12H15NO2 (±0.2 kcal/mol)

- CCCOC(=O)/C=C/c1ccc(N)cc1: 0.0
- CCCOC(=O)/C=C\c1ccc(N)cc1: 4.8

## C6H9ClO3 (±0.5 kcal/mol)

- O=C(O)[C@H]1CCC[C@H](Cl)O1: 0.0
- C=C(C)COC(=O)OCCl: 19.9
- C=CCOC(=O)OCCCl: 22.2
- O=C(OCCl)OCC1CC1: 28.0

## C10H9N3O4 (±0.7 kcal/mol)

- N[C@H]1C(=O)NC(=O)[C@@H]1c1ccc([N+](=O)[O-])cc1: 0.0
- COC(=O)c1cnc(COc2cccnn2)o1: 1.0
- N#C[C@](N)(CC(=O)O)c1ccc([N+](=O)[O-])cc1: 14.6
- N#C[C@](O)(CC(N)=O)c1ccc([N+](=O)[O-])cc1: 14.7
- N#C[C@](O)(Cc1ccc([N+](=O)[O-])cc1)C(N)=O: 16.0
- CCOc1nonc1C#Cc1ncc(OC)o1: 85.4

## C4H10N2 (±0.16 kcal/mol)

- C/N=C(\C)CN: 0.0
- C/N=C(/C)CN: 3.2

## C9H17N4O2P (±0.7 kcal/mol)

- CP(C)CC(=O)N(c1nnno1)C(C)(C)C: 0.0
- CN(O)[C@]1(O)N[C@@H](P(C)C)Cc2c[nH]nc21: 5.6